## Computed isomers of C5H6N2O4S (isolated molecules, 298.15 K, ±0.2 kcal/mol)

isomer,relative enthalpy (kcal/mol)
CS(=O)(=O)c1nc(/C=N\O)co1,0.0
CS(=O)(=O)c1nc(/C=N/O)co1,1.9